Geometry of CCCO/C(=N\O)[C@H](c1nnn[nH]1)C1CC1, C9H15N5O2 (computed, isolated molecules, Å, at the energy minimum):

31
CCCO/C(=N\O)[C@H](c1nnn[nH]1)C1CC1
H -0.5324 3.2586 -3.6210
N -0.1475 -3.5347 0.8856
C 0.6308 -1.1203 0.7925
H -0.2963 0.8132 -2.9243
C -0.5993 3.5085 -2.5624
H -0.5509 1.8468 2.2254
C 0.5212 0.0933 3.0832
H -0.0757 0.0987 3.9816
H 1.6587 -0.7534 0.7872
C 0.2077 2.5326 -1.7176
O 0.5541 0.2612 -1.1130
C 0.0781 -0.8738 -0.5884
H -0.2351 4.5257 -2.4358
C 0.6940 -2.5491 1.2182
H -1.2055 -0.5440 1.8535
C 0.2364 1.1335 2.0352
N 0.2083 -4.6535 1.5361
O -1.1649 -1.3627 -2.3883
N 1.5641 -3.0304 2.0809
H -0.8732 -3.5054 0.1887
H 1.0696 1.5136 1.4632
H 1.2584 2.5556 -2.0097
H -1.6527 3.4943 -2.2819
C -0.3111 1.1251 -1.8831
H -1.3297 1.0314 -1.5072
H 1.5420 -0.2322 3.2159
N -0.7544 -1.7066 -1.0875
H 0.1595 2.8092 -0.6638
H -1.7340 -2.0991 -2.6208
C -0.1525 -0.2990 1.8038
N 1.2321 -4.3372 2.2540

Rotational constants (GHz): 0.931, 0.312, 0.249